Bond lengths and angles, calculated (isolated molecules, atoms numbered as in the SMILES, hydrogens last)

C=C/C=C(/Oc1ccccc1)C(N)=O:

bond: length (Å)
- C1=C2: 1.340
- C2-C3: 1.450
- C3=C4: 1.341
- C4-O5: 1.386
- O5-C6: 1.380
- C6:C7: 1.389
- C7:C8: 1.393
- C8:C9: 1.388
- C9:C10: 1.393
- C10:C11: 1.387
- C4-C12: 1.497
- C12-N13: 1.354
- C12=O14: 1.219
- C11:C6: 1.391
- C1-H15: 1.082
- C1-H16: 1.080
- C2-H17: 1.079
- C3-H18: 1.084
- C7-H19: 1.081
- C8-H20: 1.081
- C9-H21: 1.080
- C10-H22: 1.081
- C11-H23: 1.081
- N13-H24: 1.002
- N13-H25: 1.003

angle: value (degrees)
- C1-C2-C3: 121.1
- C2-C3-C4: 127.0
- C3-C4-O5: 118.4
- C3-C4-C12: 125.7
- O5-C4-C12: 115.6
- C4-O5-C6: 116.8
- O5-C6-C7: 123.2
- O5-C6-C11: 115.8
- C7-C6-C11: 121.0
- C6-C7-C8: 118.9
- C7-C8-C9: 120.8
- C8-C9-C10: 119.5
- C9-C10-C11: 120.4
- C10-C11-C6: 119.4

C=C/C=C(\Oc1ccccc1)C(N)=O:

bond: length (Å)
- C1=C2: 1.339
- C2-C3: 1.447
- C3=C4: 1.339
- C4-O5: 1.383
- O5-C6: 1.380
- C6:C7: 1.388
- C7:C8: 1.393
- C8:C9: 1.388
- C9:C10: 1.393
- C10:C11: 1.387
- C4-C12: 1.495
- C12-N13: 1.354
- C12=O14: 1.217
- C11:C6: 1.392
- C1-H15: 1.079
- C1-H16: 1.082
- C2-H17: 1.082
- C3-H18: 1.082
- C7-H19: 1.080
- C8-H20: 1.081
- C9-H21: 1.080
- C10-H22: 1.081
- C11-H23: 1.081
- N13-H24: 1.002
- N13-H25: 1.003

angle: value (degrees)
- C1-C2-C3: 122.4
- C2-C3-C4: 124.2
- C3-C4-O5: 121.5
- C3-C4-C12: 121.5
- O5-C4-C12: 116.9
- C4-O5-C6: 117.5
- O5-C6-C7: 123.4
- O5-C6-C11: 115.6
- C7-C6-C11: 121.0
- C6-C7-C8: 118.8
- C7-C8-C9: 120.9
- C8-C9-C10: 119.5
- C9-C10-C11: 120.4
- C10-C11-C6: 119.4

CC(C)(C)CC(=O)SCO:

bond: length (Å)
- C1-C2: 1.527
- C2-C3: 1.527
- C2-C4: 1.526
- C2-C5: 1.544
- C5-C6: 1.507
- C6=O7: 1.215
- C6-S8: 1.768
- S8-C9: 1.825
- C9-O10: 1.391
- C1-H11: 1.090
- C1-H12: 1.091
- C1-H13: 1.091
- C3-H14: 1.091
- C3-H15: 1.090
- C3-H16: 1.090
- C4-H17: 1.088
- C4-H18: 1.091
- C4-H19: 1.091
- C5-H20: 1.092
- C5-H21: 1.092
- C9-H22: 1.086
- C9-H23: 1.090
- O10-H24: 0.963

angle: value (degrees)
- C1-C2-C3: 109.3
- C1-C2-C4: 109.2
- C1-C2-C5: 107.1
- C3-C2-C4: 109.8
- C3-C2-C5: 110.5
- C4-C2-C5: 110.9
- C2-C5-C6: 113.9
- C5-C6-O7: 123.7
- C5-C6-S8: 114.4
- O7-C6-S8: 121.9
- C6-S8-C9: 97.1
- S8-C9-O10: 113.8

CC(C)[C@@H]1C[C@@H](/N=N/c2cnccn2)CN[C@@H](Cl)[C@@H](O)C1:

bond: length (Å)
- C1-C2: 1.526
- C2-C3: 1.525
- C2-C4: 1.544
- C4-C5: 1.532
- C5-C6: 1.526
- C6-N7: 1.465
- N7=N8: 1.245
- N8-C9: 1.431
- C9:C10: 1.397
- C10:N11: 1.329
- N11:C12: 1.336
- C12:C13: 1.389
- C13:N14: 1.333
- C6-C15: 1.528
- C15-N16: 1.458
- N16-C17: 1.403
- C17-Cl18: 1.881
- C17-C19: 1.529
- C19-O20: 1.416
- C19-C21: 1.534
- C21-C4: 1.544
- N14:C9: 1.325
- C1-H22: 1.090
- C1-H23: 1.091
- C1-H24: 1.090
- C2-H25: 1.095
- C3-H26: 1.091
- C3-H27: 1.090
- C3-H28: 1.090
- C4-H29: 1.093
- C5-H30: 1.091
- C5-H31: 1.093
- C6-H32: 1.093
- C10-H33: 1.080
- C12-H34: 1.081
- C13-H35: 1.081
- C15-H36: 1.090
- C15-H37: 1.089
- N16-H38: 1.006
- C17-H39: 1.085
- C19-H40: 1.090
- O20-H41: 0.963
- C21-H42: 1.089
- C21-H43: 1.089

angle: value (degrees)
- C1-C2-C3: 110.1
- C1-C2-C4: 113.8
- C3-C2-C4: 111.9
- C2-C4-C5: 109.7
- C2-C4-C21: 112.2
- C5-C4-C21: 115.1
- C4-C5-C6: 117.2
- C5-C6-N7: 109.0
- C5-C6-C15: 114.7
- N7-C6-C15: 106.6
- C6-N7-N8: 112.4
- N7-N8-C9: 112.6
- N8-C9-C10: 122.6
- N8-C9-N14: 114.6

CC(C)[C@@H]1C[C@@H](/N=N/c2cnccn2)CN[C@H](Cl)[C@H](O)C1:

bond: length (Å)
- C1-C2: 1.525
- C2-C3: 1.525
- C2-C4: 1.544
- C4-C5: 1.553
- C5-C6: 1.544
- C6-N7: 1.469
- N7=N8: 1.242
- N8-C9: 1.429
- C9:C10: 1.393
- C10:N11: 1.330
- N11:C12: 1.334
- C12:C13: 1.391
- C13:N14: 1.333
- C6-C15: 1.534
- C15-N16: 1.441
- N16-C17: 1.403
- C17-Cl18: 1.849
- C17-C19: 1.519
- C19-O20: 1.414
- C19-C21: 1.525
- C21-C4: 1.543
- N14:C9: 1.328
- C1-H22: 1.091
- C1-H23: 1.091
- C1-H24: 1.090
- C2-H25: 1.094
- C3-H26: 1.090
- C3-H27: 1.091
- C3-H28: 1.090
- C4-H29: 1.094
- C5-H30: 1.090
- C5-H31: 1.091
- C6-H32: 1.093
- C10-H33: 1.081
- C12-H34: 1.081
- C13-H35: 1.082
- C15-H36: 1.098
- C15-H37: 1.089
- N16-H38: 1.005
- C17-H39: 1.085
- C19-H40: 1.096
- O20-H41: 0.962
- C21-H42: 1.089
- C21-H43: 1.092

angle: value (degrees)
- C1-C2-C3: 111.1
- C1-C2-C4: 112.3
- C3-C2-C4: 112.8
- C2-C4-C5: 110.4
- C2-C4-C21: 109.7
- C5-C4-C21: 114.1
- C4-C5-C6: 119.3
- C5-C6-N7: 107.6
- C5-C6-C15: 115.1
- N7-C6-C15: 109.8
- C6-N7-N8: 112.5
- N7-N8-C9: 112.8
- N8-C9-C10: 117.1
- N8-C9-N14: 119.9

C=C(C)C(O)(O)Cc1ccco1:

bond: length (Å)
- C1=C2: 1.334
- C2-C3: 1.501
- C2-C4: 1.517
- C4-O5: 1.416
- C4-O6: 1.399
- C4-C7: 1.535
- C7-C8: 1.484
- C8:C9: 1.355
- C9:C10: 1.433
- C10:C11: 1.352
- C11:O12: 1.365
- O12:C8: 1.371
- C1-H13: 1.082
- C1-H14: 1.078
- C3-H15: 1.088
- C3-H16: 1.089
- C3-H17: 1.091
- O5-H18: 0.962
- O6-H19: 0.963
- C7-H20: 1.087
- C7-H21: 1.091
- C9-H22: 1.075
- C10-H23: 1.075
- C11-H24: 1.074

angle: value (degrees)
- C1-C2-C3: 122.4
- C1-C2-C4: 121.4
- C3-C2-C4: 116.3
- C2-C4-O5: 110.0
- C2-C4-O6: 108.3
- C2-C4-C7: 111.3
- O5-C4-O6: 110.3
- O5-C4-C7: 105.6
- O6-C4-C7: 111.4
- C4-C7-C8: 113.4
- C7-C8-C9: 133.5
- C7-C8-O12: 116.8
- C9-C8-O12: 109.7
- C8-C9-C10: 106.7